Conformers of CC(=O)N(C)[C@@]1(C#N)CC[C@@H]2CCN[C@]21/C=N\O (calculated, isolated molecules, atoms numbered as in the SMILES, hydrogens last, machine-learned potential, ±0.004 eV):

conformer,shape,ΔE (eV)
1,C1-C2-N4-C5 -6°; C2-N4-C6-C7 -134°; N14-C15-C16-N17 51°; C16-N17-O18-H36 171°; hydrogen bond N14-H···O18 2.07 Å,0.000
2,C1-C2-N4-C5 169°; C2-N4-C6-C7 58°; N14-C15-C16-N17 52°; C16-N17-O18-H36 172°; hydrogen bond N14-H···O18 2.11 Å,0.113